## Bond strengths (computed, gas phase, 298.15 K, ±2 kJ/mol)

### CSc1cccc(NC(=O)Cc2ccccc2)c1

bond  radicals formed                                        bond dissociation enthalpy (kJ/mol)
C-H   CSc1cc[c]c(NC(=O)Cc2ccccc2)c1 + hydrogen atom ([H])    477
C-H   CSc1[c]ccc(NC(=O)Cc2ccccc2)c1 + hydrogen atom ([H])    476
C-H   CSc1cccc(NC(=O)Cc2cc[c]cc2)c1 + hydrogen atom ([H])    473
C-H   CSc1cccc(NC(=O)Cc2[c]cccc2)c1 + hydrogen atom ([H])    472
C-H   CSc1cccc(NC(=O)Cc2c[c]ccc2)c1 + hydrogen atom ([H])    472
C-H   CSc1c[c]cc(NC(=O)Cc2ccccc2)c1 + hydrogen atom ([H])    472
C-N   CSc1c[c]ccc1 + [NH]C(=O)Cc1ccccc1                      470
C-H   CSc1[c]c(NC(=O)Cc2ccccc2)ccc1 + hydrogen atom ([H])    469
C-C   [CH2]C(=O)Nc1cccc(SC)c1 + phenyl radical ([c]1ccccc1)  419
N-H   CSc1cccc([N]C(=O)Cc2ccccc2)c1 + hydrogen atom ([H])    399
C-H   [CH2]Sc1cccc(NC(=O)Cc2ccccc2)c1 + hydrogen atom ([H])  395
C-H   CSc1cccc(NC(=O)[CH]c2ccccc2)c1 + hydrogen atom ([H])   372
C-S   C[S] + O=C(Cc1ccccc1)Nc1c[c]ccc1                       364
C-N   CSc1cccc([NH])c1 + O=[C]Cc1ccccc1                      359
C-C   CSc1cccc(N[C]=O)c1 + benzyl radical ([CH2]c1ccccc1)    321
C-S   methyl radical ([CH3]) + O=C(Cc1ccccc1)Nc1cccc([S])c1  285

### Cc1cccc(NC(=O)CC#N)c1

bond  radicals formed                                  bond dissociation enthalpy (kJ/mol)
C-C   [CH2]C(=O)Nc1cccc(C)c1 + [C]#N                   485
C-H   Cc1cc[c]c(NC(=O)CC#N)c1 + hydrogen atom ([H])    476
C-H   Cc1[c]c(NC(=O)CC#N)ccc1 + hydrogen atom ([H])    475
C-H   Cc1[c]ccc(NC(=O)CC#N)c1 + hydrogen atom ([H])    474
C-N   Cc1c[c]ccc1 + N#CCC([NH])=O                      474
C-H   Cc1c[c]cc(NC(=O)CC#N)c1 + hydrogen atom ([H])    472
C-C   methyl radical ([CH3]) + N#CCC(=O)Nc1c[c]ccc1    433
N-H   Cc1cccc([N]C(=O)CC#N)c1 + hydrogen atom ([H])    408
C-H   Cc1cccc(NC(=O)[CH]C#N)c1 + hydrogen atom ([H])   381
C-H   [CH2]c1cccc(NC(=O)CC#N)c1 + hydrogen atom ([H])  376
C-N   Cc1cccc([NH])c1 + N#CC[C]=O                      365
C-C   Cc1cccc(N[C]=O)c1 + [CH2]C#N                     333

### Cc1cccc(NC(=O)CC(C)C)c1

bond  radicals formed                                      bond dissociation enthalpy (kJ/mol)
C-H   Cc1[c]ccc(NC(=O)CC(C)C)c1 + hydrogen atom ([H])      474
C-H   Cc1cc[c]c(NC(=O)CC(C)C)c1 + hydrogen atom ([H])      474
C-H   Cc1[c]c(NC(=O)CC(C)C)ccc1 + hydrogen atom ([H])      473
C-H   Cc1c[c]cc(NC(=O)CC(C)C)c1 + hydrogen atom ([H])      471
C-N   Cc1c[c]ccc1 + CC(C)CC([NH])=O                        461
C-C   methyl radical ([CH3]) + CC(C)CC(=O)Nc1c[c]ccc1      432
C-H   [CH2]C(C)CC(=O)Nc1cccc(C)c1 + hydrogen atom ([H])    425
C-H   C[C](C)CC(=O)Nc1cccc(C)c1 + hydrogen atom ([H])      406
N-H   Cc1cccc([N]C(=O)CC(C)C)c1 + hydrogen atom ([H])      402
C-H   Cc1cccc(NC(=O)[CH]C(C)C)c1 + hydrogen atom ([H])     394
C-H   [CH2]c1cccc(NC(=O)CC(C)C)c1 + hydrogen atom ([H])    376
C-C   C[CH]CC(=O)Nc1cccc(C)c1 + methyl radical ([CH3])     369
C-C   Cc1cccc(N[C]=O)c1 + [CH2]C(C)C                       368
C-C   [CH2]C(=O)Nc1cccc(C)c1 + isopropyl radical (C[CH]C)  354
C-N   Cc1cccc([NH])c1 + CC(C)C[C]=O                        349

### Cc1cccc(NC(=O)CC(F)(F)F)c1

bond  radicals formed                                       bond dissociation enthalpy (kJ/mol)
C-F   Cc1cccc(NC(=O)C[C](F)F)c1 + fluorine atom ([F])       529
C-H   Cc1cc[c]c(NC(=O)CC(F)(F)F)c1 + hydrogen atom ([H])    475
C-H   Cc1[c]ccc(NC(=O)CC(F)(F)F)c1 + hydrogen atom ([H])    474
C-H   Cc1[c]c(NC(=O)CC(F)(F)F)ccc1 + hydrogen atom ([H])    474
C-H   Cc1c[c]cc(NC(=O)CC(F)(F)F)c1 + hydrogen atom ([H])    472
C-N   Cc1c[c]ccc1 + [NH]C(=O)CC(F)(F)F                      467
C-C   methyl radical ([CH3]) + O=C(CC(F)(F)F)Nc1c[c]ccc1    433
C-H   Cc1cccc(NC(=O)[CH]C(F)(F)F)c1 + hydrogen atom ([H])   418
N-H   Cc1cccc([N]C(=O)CC(F)(F)F)c1 + hydrogen atom ([H])    404
C-C   [CH2]C(=O)Nc1cccc(C)c1 + F[C](F)F                     395
C-H   [CH2]c1cccc(NC(=O)CC(F)(F)F)c1 + hydrogen atom ([H])  376
C-C   Cc1cccc(N[C]=O)c1 + [CH2]C(F)(F)F                     365
C-N   Cc1cccc([NH])c1 + O=[C]CC(F)(F)F                      354

### Cc1cccc(NC(=O)CC(N)=O)c1

bond  radicals formed                                     bond dissociation enthalpy (kJ/mol)
N-H   Cc1cccc(NC(=O)CC([NH])=O)c1 + hydrogen atom ([H])   479
C-H   Cc1cc[c]c(NC(=O)CC(N)=O)c1 + hydrogen atom ([H])    476
C-H   Cc1[c]c(NC(=O)CC(N)=O)ccc1 + hydrogen atom ([H])    474
C-H   Cc1[c]ccc(NC(=O)CC(N)=O)c1 + hydrogen atom ([H])    474
C-N   Cc1c[c]ccc1 + [NH]C(=O)CC(N)=O                      472
C-H   Cc1c[c]cc(NC(=O)CC(N)=O)c1 + hydrogen atom ([H])    470
C-C   methyl radical ([CH3]) + NC(=O)CC(=O)Nc1c[c]ccc1    431
C-N   Cc1cccc(NC(=O)C[C]=O)c1 + amino radical ([NH2])     426
N-H   Cc1cccc([N]C(=O)CC(N)=O)c1 + hydrogen atom ([H])    408
C-H   Cc1cccc(NC(=O)[CH]C(N)=O)c1 + hydrogen atom ([H])   389
C-H   [CH2]c1cccc(NC(=O)CC(N)=O)c1 + hydrogen atom ([H])  375
C-N   Cc1cccc([NH])c1 + NC(=O)C[C]=O                      362
C-C   Cc1cccc(N[C]=O)c1 + [CH2]C(N)=O                     362
C-C   [CH2]C(=O)Nc1cccc(C)c1 + N[C]=O                     359

### Cc1cccc(NC(=O)CCN)c1

bond  radicals formed                                  bond dissociation enthalpy (kJ/mol)
C-H   Cc1cc[c]c(NC(=O)CCN)c1 + hydrogen atom ([H])     475
C-H   Cc1[c]c(NC(=O)CCN)ccc1 + hydrogen atom ([H])     474
C-H   Cc1[c]ccc(NC(=O)CCN)c1 + hydrogen atom ([H])     474
C-H   Cc1c[c]cc(NC(=O)CCN)c1 + hydrogen atom ([H])     470
C-N   Cc1c[c]ccc1 + [NH]C(=O)CCN                       468
C-C   methyl radical ([CH3]) + NCCC(=O)Nc1c[c]ccc1     431
N-H   Cc1cccc(NC(=O)CC[NH])c1 + hydrogen atom ([H])    430
N-H   Cc1cccc([N]C(=O)CCN)c1 + hydrogen atom ([H])     409
C-H   Cc1cccc(NC(=O)[CH]CN)c1 + hydrogen atom ([H])    401
C-H   Cc1cccc(NC(=O)C[CH]N)c1 + hydrogen atom ([H])    388
C-C   Cc1cccc(N[C]=O)c1 + [CH2]CN                      379
C-H   [CH2]c1cccc(NC(=O)CCN)c1 + hydrogen atom ([H])   375
C-N   [CH2]CC(=O)Nc1cccc(C)c1 + amino radical ([NH2])  371
C-N   Cc1cccc([NH])c1 + NCC[C]=O                       358
C-C   [CH2]C(=O)Nc1cccc(C)c1 + [CH2]N                  342